# Enthalpies of isomers of C15H19FN2O2 (computed, gas phase, 298.15 K, from a machine-learned potential, ±1.3 kJ/mol)

isomer,relative enthalpy (kJ/mol)
NC[C@H]1C[C@H](F)[C@]2(O)C[C@@H](/N=C\c3ccccc3)[C@H]2O1,50.0
NC[C@H]1C[C@H](F)[C@@]2(O)C[C@H](/N=C\c3ccccc3)[C@H]2O1,19.8
NC[C@H]1C[C@H](F)[C@@]2(O)C[C@@H](/N=C\c3ccccc3)[C@H]2O1,19.2
NC[C@H]1C[C@H](F)[C@@]2(O)C[C@@H](/N=C/c3ccccc3)[C@H]2O1,0.0